Enthalpies of homolysis of C=Cc1nc(Cc2ccccc2)co1, calculated (isolated molecules, 298.15 K, ±2 kJ/mol):

bond: radicals formed, enthalpy of homolysis (kJ/mol)
C-C: vinyl radical ([CH]=C) + [c]1nc(Cc2ccccc2)co1, 523.6
C-C: C=Cc1n[c]co1 + benzyl radical ([CH2]c1ccccc1), 415.1
C-C: [CH2]c1coc(C=C)n1 + phenyl radical ([c]1ccccc1), 385.5
C-H: [CH]=Cc1nc(Cc2ccccc2)co1 + hydrogen atom ([H]), 471.8
C-H: C=[C]c1nc(Cc2ccccc2)co1 + hydrogen atom ([H]), 450.9
C-H: C=Cc1nc([CH]c2ccccc2)co1 + hydrogen atom ([H]), 346.3
C-H: C=Cc1nc(Cc2[c]cccc2)co1 + hydrogen atom ([H]), 471.9
C-H: C=Cc1nc(Cc2c[c]ccc2)co1 + hydrogen atom ([H]), 471.2
C-H: C=Cc1nc(Cc2cc[c]cc2)co1 + hydrogen atom ([H]), 472.4
C-H: C=Cc1nc(Cc2ccccc2)[c]o1 + hydrogen atom ([H]), 509.2